## Electron affinities of radicals (calculated, isolated molecules, 298.15 K, machine-learned potential, ±1.9 kJ/mol)

radical,anion,electron affinity (kJ/mol)
C[C](C#N)CC(=O)O,C[C-](C#N)CC(=O)O,168.9
CC(C#N)[CH]C(=O)O,CC(C#N)[CH-]C(=O)O,228.5
CC(C#N)CC([O])=O,CC(C#N)CC(=O)[O-],383.0